# Bond dissociation enthalpies (computed, isolated molecules, 298.15 K, some bonds left out, ±0.6 kcal/mol)

## CS(=O)COCOCc1cccs1

bond: radicals formed | bond dissociation enthalpy (kcal/mol)
C-S: C[S]=O + [CH2]OCOCc1cccs1 | 50.5
C-S: [CH3] + O=[S]COCOCc1cccs1 | 55.9
C-O: CS(=O)COC[O] + [CH2]c1cccs1 | 68.9
C-O: [CH2]S(C)=O + [O]COCc1cccs1 | 83.7
C-H: CS(=O)COCO[CH]c1cccs1 + [H] | 87.5
C-O: [CH2]OCS(C)=O + [O]Cc1cccs1 | 91.9
C-H: CS(=O)[CH]OCOCc1cccs1 + [H] | 94.6
C-H: CS(=O)CO[CH]OCc1cccs1 + [H] | 98.7
C-H: [CH2]S(=O)COCOCc1cccs1 + [H] | 102.3
C-C: [CH2]OCOCS(C)=O + [c]1cccs1 | 106.4
C-H: CS(=O)COCOCc1c[c]cs1 + [H] | 115.3
C-H: CS(=O)COCOCc1[c]ccs1 + [H] | 116.5
C-H: CS(=O)COCOCc1cc[c]s1 + [H] | 117.3

## CSCOCOCc1ccc(N)cc1

C-O: CSCOC[O] + [CH2]c1ccc(N)cc1 | 71.8
C-S: C[S] + [CH2]OCOCc1ccc(N)cc1 | 72.9
C-S: [CH3] + Nc1ccc(COCOC[S])cc1 | 74.1
C-O: [CH2]SC + Nc1ccc(COC[O])cc1 | 78.6
C-H: CSCOCO[CH]c1ccc(N)cc1 + [H] | 85.9
C-O: CSC[O] + [CH2]OCc1ccc(N)cc1 | 88.5
C-O: [CH2]OCSC + Nc1ccc(C[O])cc1 | 90.0
N-H: CSCOCOCc1ccc([NH])cc1 + [H] | 91.0
C-H: CS[CH]OCOCc1ccc(N)cc1 + [H] | 94.1
C-H: [CH2]SCOCOCc1ccc(N)cc1 + [H] | 94.6
C-H: CSCO[CH]OCc1ccc(N)cc1 + [H] | 98.3
C-C: [CH2]OCOCSC + Nc1cc[c]cc1 | 101.4
C-N: CSCOCOCc1cc[c]cc1 + [NH2] | 104.4
C-H: CSCOCOCc1[c]cc(N)cc1 + [H] | 112.9
C-H: CSCOCOCc1c[c]c(N)cc1 + [H] | 113.2

## CSCOCOCc1cccs1

C-O: CSCOC[O] + [CH2]c1cccs1 | 69.8
C-S: C[S] + [CH2]OCOCc1cccs1 | 71.9
C-S: [CH3] + [S]COCOCc1cccs1 | 74.2
C-O: [CH2]SC + [O]COCc1cccs1 | 78.6
C-H: CSCOCO[CH]c1cccs1 + [H] | 85.1
C-O: CSC[O] + [CH2]OCc1cccs1 | 88.7
C-O: [CH2]OCSC + [O]Cc1cccs1 | 91.1
C-H: CS[CH]OCOCc1cccs1 + [H] | 94.4
C-H: [CH2]SCOCOCc1cccs1 + [H] | 96.3
C-H: CSCO[CH]OCc1cccs1 + [H] | 98.6
C-C: [CH2]OCOCSC + [c]1cccs1 | 105.4
C-H: CSCOCOCc1c[c]cs1 + [H] | 115.5
C-H: CSCOCOCc1[c]ccs1 + [H] | 115.7
C-H: CSCOCOCc1cc[c]s1 + [H] | 117.4

## C[Si](C)(C)COCOCCCl

C-O: [CH2][Si](C)(C)C + [O]COCCCl | 80.0
C-O: C[Si](C)(C)C[O] + [CH2]OCCCl | 80.2
C-O: C[Si](C)(C)COC[O] + [CH2]CCl | 84.5
C-Cl: [CH2]COCOC[Si](C)(C)C + [Cl] | 84.7
C-Si: C[Si](C)C + [CH2]OCOCCCl | 85.6
C-C: [CH2]OCOC[Si](C)(C)C + [CH2]Cl | 85.9
C-O: [CH2]OC[Si](C)(C)C + [O]CCCl | 89.2
C-H: C[Si](C)(C)[CH]OCOCCCl + [H] | 91.6
C-Si: [CH3] + C[Si](C)COCOCCCl | 92.9
C-H: C[Si](C)(C)COCO[CH]CCl + [H] | 94.1
C-H: C[Si](C)(C)CO[CH]OCCCl + [H] | 96.8
C-H: C[Si](C)(C)COCOC[CH]Cl + [H] | 98.8
C-H: [CH2][Si](C)(C)COCOCCCl + [H] | 100.6